Effects of one substituent (computed, isolated molecules, 298.15 K, machine-learned potential, ±0.02 eV)

**Bond dissociation enthalpy**

substituent	molecule	product	bond dissociation enthalpy (eV)
carbamoyl	NC(=O)c1ccnc([N+](=O)[O-])c1	NC(=O)c1[c]c([N+](=O)[O-])ncc1 + [H]	4.909
cyclopropyl	O=[N+]([O-])c1cc(C2CC2)ccn1	O=[N+]([O-])c1[c]c(C2CC2)ccn1 + [H]	4.968
phenyl	O=[N+]([O-])c1cc(-c2ccccc2)ccn1	O=[N+]([O-])c1[c]c(-c2ccccc2)ccn1 + [H]	4.983
aminomethyl	NCc1ccnc([N+](=O)[O-])c1	NCc1[c]c([N+](=O)[O-])ncc1 + [H]	4.985
benzyl	O=[N+]([O-])c1cc(Cc2ccccc2)ccn1	O=[N+]([O-])c1[c]c(Cc2ccccc2)ccn1 + [H]	4.986
amino	Nc1ccnc([N+](=O)[O-])c1	Nc1[c]c([N+](=O)[O-])ncc1 + [H]	5.017
acetoxy	CC(=O)Oc1ccnc([N+](=O)[O-])c1	CC(=O)Oc1[c]c([N+](=O)[O-])ncc1 + [H]	5.022
methylsulfonyl	CS(=O)(=O)c1ccnc([N+](=O)[O-])c1	CS(=O)(=O)c1[c]c([N+](=O)[O-])ncc1 + [H]	5.043
methoxycarbonyl	COC(=O)c1ccnc([N+](=O)[O-])c1	COC(=O)c1[c]c([N+](=O)[O-])ncc1 + [H]	5.047
ethynyl	C#Cc1ccnc([N+](=O)[O-])c1	C#Cc1[c]c([N+](=O)[O-])ncc1 + [H]	5.054
trifluoromethyl	O=[N+]([O-])c1cc(C(F)(F)F)ccn1	O=[N+]([O-])c1[c]c(C(F)(F)F)ccn1 + [H]	5.067
fluoro	O=[N+]([O-])c1cc(F)ccn1	O=[N+]([O-])c1[c]c(F)ccn1 + [H]	5.110

**Hydration of the carbonyl group with O**

substituent	molecule	product	reaction enthalpy (eV)
H	O=CCc1ccco1	OC(O)Cc1ccco1	-0.378
allyl	C=CCC(=O)Cc1ccco1	C=CCC(O)(O)Cc1ccco1	-0.354
hydroxymethyl	O=C(CO)Cc1ccco1	OCC(O)(O)Cc1ccco1	-0.327
benzyl	O=C(Cc1ccccc1)Cc1ccco1	OC(O)(Cc1ccccc1)Cc1ccco1	-0.307
methyl	CC(=O)Cc1ccco1	CC(O)(O)Cc1ccco1	-0.288
4-(trifluoromethyl)phenyl	O=C(Cc1ccco1)c1ccc(C(F)(F)F)cc1	OC(O)(Cc1ccco1)c1ccc(C(F)(F)F)cc1	-0.264
vinyl	C=CC(=O)Cc1ccco1	C=CC(O)(O)Cc1ccco1	-0.237

**Proton affinity**

substituent	molecule	product	proton affinity (eV)
methoxy	COCNC(=O)C(N)Br	COCNC(=[OH+])C(N)Br	9.105
ethynyl	C#CCNC(=O)C(N)Br	C#CCNC(=[OH+])C(N)Br	9.115
acetoxy	CC(=O)OCNC(=O)C(N)Br	CC(=O)OCNC(=[OH+])C(N)Br	9.127
4-(trifluoromethyl)phenyl	NC(Br)C(=O)NCc1ccc(C(F)(F)F)cc1	NC(Br)C(=[OH+])NCc1ccc(C(F)(F)F)cc1	9.129
formyl	NC(Br)C(=O)NCC=O	NC(Br)C(=[OH+])NCC=O	9.141
methyl	CCNC(=O)C(N)Br	CCNC(=[OH+])C(N)Br	9.250
isopropyl	CC(C)CNC(=O)C(N)Br	CC(C)CNC(=[OH+])C(N)Br	9.285
cyclopropyl	NC(Br)C(=O)NCC1CC1	NC(Br)C(=[OH+])NCC1CC1	9.378
benzyl	NC(Br)C(=O)NCCc1ccccc1	NC(Br)C(=[OH+])NCCc1ccccc1	9.395
hydroxymethyl	NC(Br)C(=O)NCCO	NC(Br)C(=[OH+])NCCO	9.411
amino	NCNC(=O)C(N)Br	NCNC(=[OH+])C(N)Br	9.427
acetamido	CC(=O)NCNC(=O)C(N)Br	CC(=O)NCNC(=[OH+])C(N)Br	9.572